## Bonds broken and formed (computed, isolated molecules, 298.15 K, bond dissociation enthalpies in kJ/mol, machine-learned potential, ±2 kJ/mol)

CCC(Br)CCO + chloromethane (CCl) → ethanol (CCO) + CCC(Br)CCl
Broken: C-C in CCC(Br)CCO 356.3, C-Cl in chloromethane (CCl) 349.7
Formed: C-C in ethanol (CCO) 363.9, C-Cl in CCC(Br)CCl 344.7
ΔH = 706.0 - 708.6 = -2.6 kJ/mol

N#Cc1ccc(C2COOC2)cc1 + hydrogen bromide (Br) → BrC1COOC1 + benzonitrile (N#Cc1ccccc1)
Broken: C-C in N#Cc1ccc(C2COOC2)cc1 430.8, Br-H in hydrogen bromide (Br) 364.7
Formed: C-Br in BrC1COOC1 289.0, C-H in benzonitrile (N#Cc1ccccc1) 473.4
ΔH = 795.5 - 762.4 = 33.1 kJ/mol